# Calculated conformers (isolated molecules, atoms numbered as in the SMILES, hydrogens last, ±0.004 eV)

## COC(=O)CCOc1cc(Br)nc(B(O)O)n1

conformer,shape,relative energy (eV)
1,C1-O2-C3-O4 0°; O2-C3-C5-C6 -85°; C3-C5-C6-O7 -64°; C5-C6-O7-C8 92°; C6-O7-C8-C9 -177°,0.000
2,C1-O2-C3-O4 0°; O2-C3-C5-C6 81°; C3-C5-C6-O7 -159°; C5-C6-O7-C8 78°; C6-O7-C8-C9 176°,0.010
3,C1-O2-C3-O4 1°; O2-C3-C5-C6 45°; C3-C5-C6-O7 61°; C5-C6-O7-C8 -176°; C6-O7-C8-C9 179°,0.032
4,C1-O2-C3-O4 1°; O2-C3-C5-C6 60°; C3-C5-C6-O7 53°; C5-C6-O7-C8 78°; C6-O7-C8-C9 -176°,0.046
5,C1-O2-C3-O4 -1°; O2-C3-C5-C6 143°; C3-C5-C6-O7 -65°; C5-C6-O7-C8 -81°; C6-O7-C8-C9 -180°; hydrogen bond O15-H···N12 2.24 Å,0.050

## COC(=O)CCOc1n[nH]cc1O

conformer,shape,relative energy (eV)
1,C1-O2-C3-O4 0°; O2-C3-C5-C6 170°; C3-C5-C6-O7 -67°; C5-C6-O7-C8 157°; C6-O7-C8-N9 101°; hydrogen bond O13-H···O4 1.88 Å,0.000
2,C1-O2-C3-O4 0°; O2-C3-C5-C6 -155°; C3-C5-C6-O7 67°; C5-C6-O7-C8 77°; C6-O7-C8-N9 1°,0.074
3,C1-O2-C3-O4 1°; O2-C3-C5-C6 -143°; C3-C5-C6-O7 68°; C5-C6-O7-C8 -177°; C6-O7-C8-N9 -4°,0.082
4,C1-O2-C3-O4 -1°; O2-C3-C5-C6 153°; C3-C5-C6-O7 -69°; C5-C6-O7-C8 179°; C6-O7-C8-N9 6°,0.083
5,C1-O2-C3-O4 0°; O2-C3-C5-C6 178°; C3-C5-C6-O7 177°; C5-C6-O7-C8 78°; C6-O7-C8-N9 -2°,0.086

## COC(=O)CCOc1nc(Cl)ns1

conformer,shape,relative energy (eV)
1,C1-O2-C3-O4 -1°; O2-C3-C5-C6 160°; C3-C5-C6-O7 -69°; C5-C6-O7-C8 176°; C6-O7-C8-N9 3°,0.000
2,C1-O2-C3-O4 -1°; O2-C3-C5-C6 153°; C3-C5-C6-O7 -68°; C5-C6-O7-C8 177°; C6-O7-C8-N9 4°,0.000
3,C1-O2-C3-O4 1°; O2-C3-C5-C6 -156°; C3-C5-C6-O7 67°; C5-C6-O7-C8 79°; C6-O7-C8-N9 1°,0.002
4,C1-O2-C3-O4 1°; O2-C3-C5-C6 179°; C3-C5-C6-O7 176°; C5-C6-O7-C8 79°; C6-O7-C8-N9 -1°,0.007
5,C1-O2-C3-O4 0°; O2-C3-C5-C6 -178°; C3-C5-C6-O7 -180°; C5-C6-O7-C8 -180°; C6-O7-C8-N9 -1°,0.026

## COC(=O)CCOc1ncn[nH]1

conformer,shape,relative energy (eV)
1,C1-O2-C3-O4 1°; O2-C3-C5-C6 -157°; C3-C5-C6-O7 67°; C5-C6-O7-C8 78°; C6-O7-C8-N9 1°,0.000
2,C1-O2-C3-O4 0°; O2-C3-C5-C6 178°; C3-C5-C6-O7 176°; C5-C6-O7-C8 78°; C6-O7-C8-N9 -1°,0.008
3,C1-O2-C3-O4 1°; O2-C3-C5-C6 -155°; C3-C5-C6-O7 68°; C5-C6-O7-C8 -178°; C6-O7-C8-N9 -5°,0.014
4,C1-O2-C3-O4 0°; O2-C3-C5-C6 -179°; C3-C5-C6-O7 -180°; C5-C6-O7-C8 180°; C6-O7-C8-N9 0°,0.038

## COC(=O)CCSc1cc(C=O)c(SCS)c(N)n1

conformer,shape,relative energy (eV)
1,C1-O2-C3-O4 2°; O2-C3-C5-C6 105°; C3-C5-C6-S7 -81°; C5-C6-S7-C8 88°; C6-S7-C8-C9 171°,0.000
2,C1-O2-C3-O4 0°; O2-C3-C5-C6 178°; C3-C5-C6-S7 179°; C5-C6-S7-C8 178°; C6-S7-C8-C9 -180°,0.053
3,C1-O2-C3-O4 -1°; O2-C3-C5-C6 -42°; C3-C5-C6-S7 -57°; C5-C6-S7-C8 -77°; C6-S7-C8-C9 178°,0.053
4,C1-O2-C3-O4 0°; O2-C3-C5-C6 139°; C3-C5-C6-S7 -71°; C5-C6-S7-C8 172°; C6-S7-C8-C9 -176°,0.088
5,C1-O2-C3-O4 -2°; O2-C3-C5-C6 -43°; C3-C5-C6-S7 -56°; C5-C6-S7-C8 -75°; C6-S7-C8-C9 174°,0.169

## COC(=O)CCc1cccc2ncc(/C=N/O)cc12

conformer,shape,relative energy (eV)
1,C1-O2-C3-O4 -2°; O2-C3-C5-C6 -107°; C3-C5-C6-C7 69°; C5-C6-C7-C8 88°; C13-C14-C15-N16 1°,0.000
2,C1-O2-C3-O4 0°; O2-C3-C5-C6 142°; C3-C5-C6-C7 -67°; C5-C6-C7-C8 100°; C13-C14-C15-N16 0°,0.010
3,C1-O2-C3-O4 -1°; O2-C3-C5-C6 157°; C3-C5-C6-C7 171°; C5-C6-C7-C8 100°; C13-C14-C15-N16 -1°,0.028
4,C1-O2-C3-O4 0°; O2-C3-C5-C6 -170°; C3-C5-C6-C7 -178°; C5-C6-C7-C8 -100°; C13-C14-C15-N16 -1°,0.028